Conformers (calculated, isolated molecules, atoms numbered as in the SMILES, hydrogens last, from a machine-learned potential, ±0.4 kJ/mol):

C#CCC(=C)CO/C=C\c1ccc(Cl)cc1

conformer: shape, energy above the lowest (kJ/mol)
1: C2-C3-C4-C5 -127°; C3-C4-C6-O7 46°; C4-C6-O7-C8 69°; C6-O7-C8-C9 -154°; C8-C9-C10-C11 2°, 0.00
2: C2-C3-C4-C5 126°; C3-C4-C6-O7 -47°; C4-C6-O7-C8 -68°; C6-O7-C8-C9 150°; C8-C9-C10-C11 -174°, 0.02
3: C2-C3-C4-C5 -2°; C3-C4-C6-O7 51°; C4-C6-O7-C8 67°; C6-O7-C8-C9 -167°; C8-C9-C10-C11 -4°, 0.49
4: C2-C3-C4-C5 1°; C3-C4-C6-O7 -58°; C4-C6-O7-C8 171°; C6-O7-C8-C9 175°; C8-C9-C10-C11 -4°, 3.99
5: C2-C3-C4-C5 122°; C3-C4-C6-O7 -56°; C4-C6-O7-C8 167°; C6-O7-C8-C9 175°; C8-C9-C10-C11 0°, 4.11

C#CCC(=C)CO/C=C/c1ccc(F)cc1

1: C2-C3-C4-C5 3°; C3-C4-C6-O7 -52°; C4-C6-O7-C8 176°; C6-O7-C8-C9 3°; C8-C9-C10-C11 28°, 0.00
2: C2-C3-C4-C5 121°; C3-C4-C6-O7 -56°; C4-C6-O7-C8 178°; C6-O7-C8-C9 0°; C8-C9-C10-C11 153°, 0.33
3: C2-C3-C4-C5 -113°; C3-C4-C6-O7 -169°; C4-C6-O7-C8 80°; C6-O7-C8-C9 -5°; C8-C9-C10-C11 155°, 0.82
4: C2-C3-C4-C5 2°; C3-C4-C6-O7 -178°; C4-C6-O7-C8 178°; C6-O7-C8-C9 1°; C8-C9-C10-C11 25°, 3.53
5: C2-C3-C4-C5 1°; C3-C4-C6-O7 -177°; C4-C6-O7-C8 83°; C6-O7-C8-C9 -9°; C8-C9-C10-C11 154°, 4.25

C#CCC(=C)CO/C=C\c1ccc(F)cc1

1: C2-C3-C4-C5 0°; C3-C4-C6-O7 52°; C4-C6-O7-C8 67°; C6-O7-C8-C9 -164°; C8-C9-C10-C11 -7°, 0.00
2: C2-C3-C4-C5 4°; C3-C4-C6-O7 -49°; C4-C6-O7-C8 -67°; C6-O7-C8-C9 158°; C8-C9-C10-C11 -170°, 0.03
3: C2-C3-C4-C5 -1°; C3-C4-C6-O7 58°; C4-C6-O7-C8 -171°; C6-O7-C8-C9 -174°; C8-C9-C10-C11 -179°, 3.56
4: C2-C3-C4-C5 -123°; C3-C4-C6-O7 56°; C4-C6-O7-C8 -167°; C6-O7-C8-C9 -173°; C8-C9-C10-C11 180°, 3.77
5: C2-C3-C4-C5 122°; C3-C4-C6-O7 -58°; C4-C6-O7-C8 163°; C6-O7-C8-C9 171°; C8-C9-C10-C11 178°, 3.77

C#CCC(=C)CO/C=C/c1ccc(OC)cc1

1: C2-C3-C4-C5 -2°; C3-C4-C6-O7 39°; C4-C6-O7-C8 73°; C6-O7-C8-C9 -3°; C8-C9-C10-C11 155°, 0.00
2: C2-C3-C4-C5 122°; C3-C4-C6-O7 -55°; C4-C6-O7-C8 178°; C6-O7-C8-C9 1°; C8-C9-C10-C11 153°, 0.52
3: C2-C3-C4-C5 115°; C3-C4-C6-O7 170°; C4-C6-O7-C8 -80°; C6-O7-C8-C9 5°; C8-C9-C10-C11 26°, 1.21
4: C2-C3-C4-C5 -3°; C3-C4-C6-O7 39°; C4-C6-O7-C8 72°; C6-O7-C8-C9 0°; C8-C9-C10-C11 26°, 1.36
5: C2-C3-C4-C5 125°; C3-C4-C6-O7 -174°; C4-C6-O7-C8 180°; C6-O7-C8-C9 2°; C8-C9-C10-C11 23°, 2.52

C#CCC(=C)CO/C=C\c1ccc(OC)cc1

1: C2-C3-C4-C5 2°; C3-C4-C6-O7 -55°; C4-C6-O7-C8 175°; C6-O7-C8-C9 -175°; C8-C9-C10-C11 173°, 0.00
2: C2-C3-C4-C5 1°; C3-C4-C6-O7 -56°; C4-C6-O7-C8 169°; C6-O7-C8-C9 174°; C8-C9-C10-C11 180°, 0.01
3: C2-C3-C4-C5 122°; C3-C4-C6-O7 -56°; C4-C6-O7-C8 165°; C6-O7-C8-C9 172°; C8-C9-C10-C11 -1°, 0.73
4: C2-C3-C4-C5 121°; C3-C4-C6-O7 -57°; C4-C6-O7-C8 164°; C6-O7-C8-C9 169°; C8-C9-C10-C11 179°, 0.73
5: C2-C3-C4-C5 121°; C3-C4-C6-O7 -56°; C4-C6-O7-C8 171°; C6-O7-C8-C9 175°; C8-C9-C10-C11 0°, 0.85

C#CCC(=C)CO/C=C/c1ccccc1

1: C2-C3-C4-C5 -1°; C3-C4-C6-O7 56°; C4-C6-O7-C8 -177°; C6-O7-C8-C9 -2°; C8-C9-C10-C11 155°, 0.00
2: C2-C3-C4-C5 -122°; C3-C4-C6-O7 56°; C4-C6-O7-C8 -178°; C6-O7-C8-C9 0°; C8-C9-C10-C11 25°, 0.67
3: C2-C3-C4-C5 -2°; C3-C4-C6-O7 40°; C4-C6-O7-C8 74°; C6-O7-C8-C9 -3°; C8-C9-C10-C11 154°, 0.72
4: C2-C3-C4-C5 -114°; C3-C4-C6-O7 -169°; C4-C6-O7-C8 81°; C6-O7-C8-C9 -6°; C8-C9-C10-C11 156°, 1.50